## Calculated enthalpies of homolysis (gas phase, 298.15 K, ±2 kJ/mol)

### COC(=O)COC=CN(C)C

bond,radicals formed,enthalpy of homolysis (kJ/mol)
C-O,[CH3] + CN(C)C=COCC([O])=O,306
C-O,C[O] + CN(C)C=COC[C]=O,416
C-C,CO[C]=O + [CH2]OC=CN(C)C,368
C-O,[CH2]C(=O)OC + CN(C)C=C[O],173
C-O,COC(=O)C[O] + [CH]=CN(C)C,407
C-N,[CH]=COCC(=O)OC + C[N]C,384
C-N,C[N]C=COCC(=O)OC + [CH3],265
C-H,[CH2]OC(=O)COC=CN(C)C + [H],416
C-H,COC(=O)[CH]OC=CN(C)C + [H],364
C-H,COC(=O)CO[C]=CN(C)C + [H],452
C-H,COC(=O)COC=[C]N(C)C + [H],428
C-H,[CH2]N(C)C=COCC(=O)OC + [H],381

### CCc1ccnc(CN)n1

bond,radicals formed,enthalpy of homolysis (kJ/mol)
C-C,[CH3] + [CH2]c1ccnc(CN)n1,335
C-C,[CH2]C + NCc1n[c]ccn1,414
C-C,CCc1ccn[c]n1 + [CH2]N,395
C-N,[CH2]c1nccc(CC)n1 + [NH2],320
C-H,[CH2]Cc1ccnc(CN)n1 + [H],427
C-H,C[CH]c1ccnc(CN)n1 + [H],369
C-H,CCc1[c]cnc(CN)n1 + [H],478
C-H,CCc1c[c]nc(CN)n1 + [H],445
C-H,CCc1ccnc([CH]N)n1 + [H],320
N-H,CCc1ccnc(C[NH])n1 + [H],418

### CC(C)CSc1cc(O)c[nH]1

bond,radicals formed,enthalpy of homolysis (kJ/mol)
C-C,[CH3] + C[CH]CSc1cc(O)c[nH]1,365
C-C,C[CH]C + [CH2]Sc1cc(O)c[nH]1,347
C-S,[CH2]C(C)C + Oc1c[nH]c([S])c1,242
C-S,CC(C)C[S] + Oc1c[c][nH]c1,400
C-O,CC(C)CSc1c[c]c[nH]1 + [OH],470
C-H,[CH2]C(C)CSc1cc(O)c[nH]1 + [H],428
C-H,C[C](C)CSc1cc(O)c[nH]1 + [H],396
C-H,CC(C)[CH]Sc1cc(O)c[nH]1 + [H],394
C-H,CC(C)CSc1[c]c(O)c[nH]1 + [H],503
O-H,CC(C)CSc1cc([O])c[nH]1 + [H],333
C-H,CC(C)CSc1cc(O)[c][nH]1 + [H],474
N-H,CC(C)CSC1=CC(O)=C[N]1 + [H],348

### c1nncc2c1CCS2

bond,radicals formed,enthalpy of homolysis (kJ/mol)
C-H,[c]1nncc2c1CCS2 + [H],454
C-H,[c]1nncc2c1SCC2 + [H],457
C-H,[CH]1CSc2cnncc21 + [H],356
C-H,[CH]1Cc2cnncc2S1 + [H],382

### CNS(=O)(=O)c1cccc(C(F)(F)F)c1

bond,radicals formed,enthalpy of homolysis (kJ/mol)
C-N,[CH3] + [NH]S(=O)(=O)c1cccc(C(F)(F)F)c1,372
N-S,C[NH] + O=[S](=O)c1cccc(C(F)(F)F)c1,314
C-S,CN[S](=O)=O + FC(F)(F)c1c[c]ccc1,353
C-C,CNS(=O)(=O)c1c[c]ccc1 + F[C](F)F,459
C-F,CNS(=O)(=O)c1cccc([C](F)F)c1 + [F],496
C-H,[CH2]NS(=O)(=O)c1cccc(C(F)(F)F)c1 + [H],401
N-H,C[N]S(=O)(=O)c1cccc(C(F)(F)F)c1 + [H],423
C-H,CNS(=O)(=O)c1[c]ccc(C(F)(F)F)c1 + [H],480
C-H,CNS(=O)(=O)c1c[c]cc(C(F)(F)F)c1 + [H],476
C-H,CNS(=O)(=O)c1cc[c]c(C(F)(F)F)c1 + [H],480
C-H,CNS(=O)(=O)c1[c]c(C(F)(F)F)ccc1 + [H],483

### COC(=O)c1cc(O)nc(N(C)C)c1

bond,radicals formed,enthalpy of homolysis (kJ/mol)
C-O,[CH3] + CN(C)c1cc(C([O])=O)cc(O)n1,368
C-O,C[O] + CN(C)c1cc([C]=O)cc(O)n1,423
C-C,CO[C]=O + CN(C)c1c[c]cc(O)n1,445
C-O,COC(=O)c1c[c]nc(N(C)C)c1 + [OH],479
C-N,COC(=O)c1c[c]nc(O)c1 + C[N]C,411
C-N,C[N]c1cc(C(=O)OC)cc(O)n1 + [CH3],308
C-H,[CH2]OC(=O)c1cc(O)nc(N(C)C)c1 + [H],415
C-H,COC(=O)c1[c]c(O)nc(N(C)C)c1 + [H],490
O-H,COC(=O)c1cc([O])nc(N(C)C)c1 + [H],387
C-H,[CH2]N(C)c1cc(C(=O)OC)cc(O)n1 + [H],381
C-H,COC(=O)c1[c]c(N(C)C)nc(O)c1 + [H],478